Reaction enthalpies from bond strengths, calculated (gas phase, 298.15 K, bond dissociation enthalpies in kcal/mol, machine-learned potential, ±0.5 kcal/mol)

CCC1CCCC1N(C)C + F (hydrogen fluoride) → CF (fluoromethane) + CC1CCCC1N(C)C
Broken: C-C in CCC1CCCC1N(C)C 89.4, F-H in F (hydrogen fluoride) 136.3
Formed: C-F in CF (fluoromethane) 110.3, C-H in CC1CCCC1N(C)C 101.4
ΔH = 225.7 - 211.7 = 14.0 kcal/mol